Bonds broken and formed (computed, gas phase, 298.15 K, bond dissociation enthalpies in kcal/mol, machine-learned potential, ±0.5 kcal/mol):

N#CCC(=O)C=CCO + [H][H] (hydrogen) → CC#N (acetonitrile) + O=CC=CCO: ΔH -8.0 kcal/mol
  broken: C-C in N#CCC(=O)C=CCO 74.6, H-H in [H][H] (hydrogen) 104.1
  formed: C-H in CC#N (acetonitrile) 96.3, C-H in O=CC=CCO 90.4

N#CCC(O)C=CC=O + CCl (chloromethane) → CC(=O)C=CC(O)CC#N + Cl (hydrogen chloride): ΔH -14.5 kcal/mol
  broken: C-H in N#CCC(O)C=CC=O 91.1, C-Cl in CCl (chloromethane) 83.6
  formed: C-C in CC(=O)C=CC(O)CC#N 86.2, H-Cl in Cl (hydrogen chloride) 103.0